**Conformers, calculated (gas phase, atoms numbered as in the SMILES, hydrogens last, ±0.1 kcal/mol)**

NS(=O)(=O)[C@@H]1CC[C@H]2COCCC[C@@]2(C(F)(F)F)N1

conformer: shape, ΔE (kcal/mol)
- 1: H20-N1-S2-O3 -57°; N1-S2-C5-C6 61°; C13-C14-C15-F16 176°; S2 on C5 equatorial; C9 on C8 equatorial; C13 on C14 axial; C15 on C14 equatorial, 0.00
- 2: H20-N1-S2-O3 118°; N1-S2-C5-C6 55°; C13-C14-C15-F16 177°; S2 on C5 equatorial; C9 on C8 equatorial; C13 on C14 axial; C15 on C14 equatorial, 0.43
- 3: H20-N1-S2-O3 57°; N1-S2-C5-C6 -179°; C13-C14-C15-F16 172°; S2 on C5 equatorial; C9 on C8 equatorial; C13 on C14 axial; C15 on C14 equatorial, 1.57
- 4: H20-N1-S2-O3 -110°; N1-S2-C5-C6 -173°; C13-C14-C15-F16 52°; S2 on C5 equatorial; C9 on C8 equatorial; C13 on C14 axial; C15 on C14 equatorial, 1.83
- 5: H20-N1-S2-O3 7°; N1-S2-C5-C6 -72°; C13-C14-C15-F16 57°; S2 on C5 equatorial; C9 on C8 equatorial; C13 on C14 axial; C15 on C14 equatorial, 2.10

NS(=O)(=O)[C@@H]1CC[C@H]2COCCC[C@]2(C(F)(F)F)N1

- 1: H20-N1-S2-O3 -142°; N1-S2-C5-C6 56°; C13-C14-C15-F16 -176°; S2 on C5 equatorial; C9 on C8 equatorial; C13 on C14 equatorial; C15 on C14 axial, 0.00
- 2: H20-N1-S2-O3 -141°; N1-S2-C5-C6 54°; C13-C14-C15-F16 -178°; S2 on C5 equatorial; C9 on C8 equatorial; C13 on C14 equatorial; C15 on C14 axial, 0.34
- 3: H20-N1-S2-O3 -123°; N1-S2-C5-C6 -72°; C13-C14-C15-F16 62°; S2 on C5 equatorial; C9 on C8 equatorial; C13 on C14 equatorial; C15 on C14 axial, 0.81
- 4: H20-N1-S2-O3 -14°; N1-S2-C5-C6 57°; C13-C14-C15-F16 -56°; S2 on C5 equatorial; C9 on C8 equatorial; C13 on C14 equatorial; C15 on C14 axial, 0.94
- 5: H20-N1-S2-O3 3°; N1-S2-C5-C6 -74°; C13-C14-C15-F16 -179°; S2 on C5 equatorial; C9 on C8 equatorial; C13 on C14 equatorial; C15 on C14 axial, 1.13

CC(=O)CCC(C)=S

- 1: C1-C2-C4-C5 158°; C2-C4-C5-C6 -69°; C4-C5-C6-C7 173°, 0.00
- 2: C1-C2-C4-C5 -175°; C2-C4-C5-C6 -177°; C4-C5-C6-C7 89°, 2.34
- 3: C1-C2-C4-C5 64°; C2-C4-C5-C6 54°; C4-C5-C6-C7 56°, 2.62
- 4: C1-C2-C4-C5 95°; C2-C4-C5-C6 179°; C4-C5-C6-C7 -86°, 3.34

CC(C)(C)C[C@@H](O)[C@@H](O)Cc1ccccc1

- 1: C1-C2-C5-C6 69°; C2-C5-C6-O7 84°; C5-C6-O7-H29 173°; C5-C6-C8-O9 -179°; C6-C8-O9-H31 170°; hydrogen bond O7-H···O9 2.21 Å, 0.00
- 2: C1-C2-C5-C6 175°; C2-C5-C6-O7 71°; C5-C6-O7-H29 34°; C5-C6-C8-O9 62°; C6-C8-O9-H31 78°, 2.06
- 3: C1-C2-C5-C6 -65°; C2-C5-C6-O7 74°; C5-C6-O7-H29 -169°; C5-C6-C8-O9 -59°; C6-C8-O9-H31 -42°; hydrogen bond O9-H···O7 2.28 Å, 2.16
- 4: C1-C2-C5-C6 -174°; C2-C5-C6-O7 87°; C5-C6-O7-H29 180°; C5-C6-C8-O9 174°; C6-C8-O9-H31 169°, 2.62

CC(C)(C)C[C@@H](O)[C@H](O)Cc1ccccc1

- 1: C1-C2-C5-C6 -77°; C2-C5-C6-O7 59°; C5-C6-O7-H29 166°; C5-C6-C8-O9 -174°; C6-C8-O9-H31 177°; hydrogen bond O7-H···O9 2.09 Å, 0.00
- 2: C1-C2-C5-C6 -173°; C2-C5-C6-O7 87°; C5-C6-O7-H29 166°; C5-C6-C8-O9 -169°; C6-C8-O9-H31 179°; hydrogen bond O7-H···O9 2.09 Å, 0.17
- 3: C1-C2-C5-C6 165°; C2-C5-C6-O7 59°; C5-C6-O7-H29 73°; C5-C6-C8-O9 -68°; C6-C8-O9-H31 -169°; hydrogen bond O7-H···O9 2.24 Å, 0.28
- 4: C1-C2-C5-C6 -172°; C2-C5-C6-O7 86°; C5-C6-O7-H29 -60°; C5-C6-C8-O9 -168°; C6-C8-O9-H31 39°; hydrogen bond O9-H···O7 2.02 Å, 1.75
- 5: C1-C2-C5-C6 43°; C2-C5-C6-O7 62°; C5-C6-O7-H29 -162°; C5-C6-C8-O9 -67°; C6-C8-O9-H31 -41°; hydrogen bond O9-H···O7 2.21 Å, 1.87

CP(C)c1nnnc(Br)c1OC(=O)c1cnncn1

- 1: C1-P2-C4-N5 -13°; C8-C10-O11-C12 -81°; C10-O11-C12-O13 2°; O11-C12-C14-C15 -173°, 0.00
- 2: C1-P2-C4-N5 28°; C8-C10-O11-C12 -75°; C10-O11-C12-O13 -5°; O11-C12-C14-C15 -173°, 1.18
- 3: C1-P2-C4-N5 110°; C8-C10-O11-C12 82°; C10-O11-C12-O13 1°; O11-C12-C14-C15 7°, 1.98
- 4: C1-P2-C4-N5 13°; C8-C10-O11-C12 -75°; C10-O11-C12-O13 -7°; O11-C12-C14-C15 -4°, 2.18